**Geometry, calculated (gas phase, Å, at the energy minimum)**

CS[C@@H]1[C@H](NN)[C@@H](O)C[C@@H]1/N=C\O/N=C/c1csnn1, C10H16N6O2S2:

Rotational constants (GHz): 0.823, 0.096, 0.093

36
CS[C@@H]1[C@H](NN)[C@@H](O)C[C@@H]1/N=C\O/N=C/c1csnn1
C 3.6562 1.2851 0.1548
H 0.3383 2.5970 0.3570
H 1.0187 -2.7887 -1.4548
H 0.2307 -0.7988 1.5560
H -0.7639 -2.3237 0.0915
N -3.2357 -0.6305 -1.2528
H 3.7884 0.2261 0.3508
H -2.9906 -2.3952 -0.1091
H -1.9430 -0.1429 2.9586
H -3.3068 0.3495 0.9922
C 4.9021 3.4215 -0.4505
H -5.0542 0.0654 -1.6497
H 4.0975 4.1360 -0.4370
C -0.7372 -0.4805 1.1647
N 6.0331 1.4304 -0.2879
H -4.9974 -1.5700 -1.6320
C 0.2956 1.5419 0.5939
N -0.7683 0.9449 0.8818
N 2.5164 1.8569 0.2169
S 6.5015 3.7895 -0.8005
N -4.6652 -0.7311 -1.1654
H 1.7506 -1.3826 -0.6343
H -2.9051 -1.0464 -2.1166
C -3.1062 -0.7038 1.1977
O -4.2332 -1.3259 1.7786
N 7.0138 2.1975 -0.6011
S -0.3541 -0.8102 -1.6572
O 1.5307 0.9289 0.5618
C -1.1131 -1.3071 -0.0948
C 4.8294 2.0734 -0.1929
H 1.7783 -1.4967 -2.4009
C -1.8935 -0.8138 2.1042
H -4.9443 -1.1929 1.1431
C -2.6616 -1.3467 -0.1234
C 1.1962 -1.7165 -1.5087
H -1.8039 -1.8403 2.4662

CS[C@@H]1[C@@H](NC(=O)c2ccc(C(=O)O)c(O)c2)CC[C@]2(S)N[C@]12F, C15H17FN2O4S2:

Rotational constants (GHz): 0.519, 0.077, 0.071

41
CS[C@@H]1[C@@H](NC(=O)c2ccc(C(=O)O)c(O)c2)CC[C@]2(S)N[C@]12F
H 1.3144 -0.2269 -4.1768
H -1.6667 -1.7043 -4.8321
H 0.8899 3.6427 0.9376
C -0.8930 -2.2176 -3.0465
H 0.4974 -0.3767 2.3876
C 0.7543 2.9537 1.7581
C -3.1473 -2.8086 -0.5284
C -0.8493 -1.6871 -1.6409
F -1.5890 -3.3939 -3.1174
N -1.0807 -1.2867 -4.1161
H -3.3395 -3.4464 -1.3844
O 0.2928 2.1100 6.4378
H -4.0801 -2.6034 -0.0087
O 0.7323 4.7684 3.2352
H 0.2483 2.5771 7.2816
H -0.5020 -0.3868 0.4309
S 0.4918 -3.4072 -5.1268
C 0.5062 2.5373 4.1281
H 2.1878 -0.1271 -1.9278
N 0.2286 -0.0706 -0.1891
H 2.3214 -1.6580 -3.9587
C 0.2109 -2.0333 -4.0170
H 0.3387 0.4794 4.6945
C 0.6733 1.5944 1.5145
S -2.4944 -1.2062 -1.0407
C 0.4206 3.0551 5.4962
H 1.1750 -2.6847 -6.0230
C 0.7693 1.1518 0.0845
H -0.4724 -2.4798 -0.9878
O 0.4597 4.2376 5.7898
C 0.4424 1.1625 3.8652
C 0.6629 3.4427 3.0626
H -0.2892 0.3233 -2.1764
H 1.7908 -1.8181 -1.6134
H 0.6512 4.9447 4.1912
H -2.4612 -3.3002 0.1582
C 1.4022 -1.1716 -3.6385
C 1.4666 -0.9139 -2.1358
C 0.5193 0.6870 2.5725
O 1.3068 1.8393 -0.7664
C 0.1098 -0.4977 -1.5734